# Torsional profiles of C[C@@](N)(C#N)CF, calculated (gas phase, the rest relaxed at each angle, atoms numbered as in the SMILES, hydrogens last, ±0.1 kcal/mol)

C1-C2-C6-F7 angle (degrees),energy (kcal/mol)
0,5.5
15,4.8
30,3.2
45,2.0
60,1.9
75,3.0
90,4.9
105,6.5
120,6.7
135,5.0
150,2.5
165,0.5
180,0.0
195,1.0
210,3.0
225,5.1
240,5.9
255,4.9
270,3.0
285,1.3
300,0.8
315,1.6
330,3.3
345,4.9